Heats of reaction, calculated (isolated molecules, 298.15 K, from a machine-learned potential, ±0.02 eV):

{"reaction": "COC(Br)CCN + C → CCCN + COCBr", "heat_of_reaction_ev": 0.384, "delta_g_ev": 0.284}
{"reaction": "COC(Br)CCN + ClCl → COC(Br)CC(N)Cl + Cl", "heat_of_reaction_ev": -1.536, "delta_g_ev": -1.484}
{"reaction": "COC(Br)CCN + ClCl → COC(Cl)(Br)CCN + Cl", "heat_of_reaction_ev": -1.190, "delta_g_ev": -1.147}
{"reaction": "COC(Br)CCN + N → COC(N)CCN + Br", "heat_of_reaction_ev": 0.153, "delta_g_ev": 0.189}
{"reaction": "COC(Br)CCN + Cl → COC(Cl)CCN + Br", "heat_of_reaction_ev": 0.074, "delta_g_ev": 0.072}
{"reaction": "COC(Br)CCN → COC=CCN + Br", "heat_of_reaction_ev": 0.808, "delta_g_ev": 0.354}
{"reaction": "COC(Br)CCN + C → CCN + COC(C)Br", "heat_of_reaction_ev": 0.146, "delta_g_ev": 0.059}
{"reaction": "COCC(Br)CCN + ClCl → COCC(Br)C(Cl)CN + Cl", "heat_of_reaction_ev": -1.311, "delta_g_ev": -1.260}
{"reaction": "COCC(Br)CCN → COCC=CCN + Br", "heat_of_reaction_ev": 0.825, "delta_g_ev": 0.347}
{"reaction": "COCC(Br)CCN + Cl → COCC(Cl)CCN + Br", "heat_of_reaction_ev": 0.152, "delta_g_ev": 0.148}
{"reaction": "COCC(Br)CCN + C → CC(Br)CCN + COC", "heat_of_reaction_ev": 0.217, "delta_g_ev": 0.154}
{"reaction": "COCC(Br)CCN → COC=CCCN + Br", "heat_of_reaction_ev": 0.626, "delta_g_ev": 0.177}
{"reaction": "COCC(Br)CCN + ClCl → NCCC(Br)COCCl + Cl", "heat_of_reaction_ev": -1.318, "delta_g_ev": -1.265}
{"reaction": "COCC(Br)CCN + C → CCC(Br)COC + CN", "heat_of_reaction_ev": 0.214, "delta_g_ev": 0.124}
{"reaction": "COCC(Br)CCN + N → COCC(N)CCN + Br", "heat_of_reaction_ev": 0.192, "delta_g_ev": 0.237}
{"reaction": "COCCC(C)Br + ClCl → COC(Cl)CC(C)Br + Cl", "heat_of_reaction_ev": -1.500, "delta_g_ev": -1.466}
{"reaction": "COCCC(C)Br + Cl → COCCC(C)Cl + Br", "heat_of_reaction_ev": 0.081, "delta_g_ev": 0.076}
{"reaction": "COCCC(C)Br → CC=CCOC + Br", "heat_of_reaction_ev": 0.836, "delta_g_ev": 0.351}
{"reaction": "COCCC(C)Br + C → CC + COCCCBr", "heat_of_reaction_ev": 0.245, "delta_g_ev": 0.199}
{"reaction": "COCCC(C)Br + ClCl → COCCC(C)(Cl)Br + Cl", "heat_of_reaction_ev": -1.149, "delta_g_ev": -1.111}
{"reaction": "COCCC(C)Br + N → COCCC(C)N + Br", "heat_of_reaction_ev": 0.266, "delta_g_ev": 0.288}
{"reaction": "COCCC(C)Br + C → CC(C)Br + CCOC", "heat_of_reaction_ev": 0.146, "delta_g_ev": 0.052}
{"reaction": "COCCC(C)Br → C=CCCOC + Br", "heat_of_reaction_ev": 0.900, "delta_g_ev": 0.419}
{"reaction": "CSCCC(C)Br → CC=CCSC + Br", "heat_of_reaction_ev": 0.732, "delta_g_ev": 0.242}
{"reaction": "CSCCC(C)Br + C → CC + CSCCCBr", "heat_of_reaction_ev": 0.246, "delta_g_ev": 0.200}
{"reaction": "CSCCC(C)Br + ClCl → CSC(Cl)CC(C)Br + Cl", "heat_of_reaction_ev": -1.294, "delta_g_ev": -1.265}
{"reaction": "CSCCC(C)Br + OO → CC(Br)CCS(C)=O + O", "heat_of_reaction_ev": -2.295, "delta_g_ev": -2.223}
{"reaction": "CSCCC(C)Br + Cl → CSCCC(C)Cl + Br", "heat_of_reaction_ev": 0.081, "delta_g_ev": 0.076}
{"reaction": "CSCCC(C)Br + ClCl → CC(Br)CCSCCl + Cl", "heat_of_reaction_ev": -1.209, "delta_g_ev": -1.159}
{"reaction": "CSCCC(C)Br → C=CCCSC + Br", "heat_of_reaction_ev": 0.889, "delta_g_ev": 0.395}
{"reaction": "CSCCC(C)Br + N → CSCCC(C)N + Br", "heat_of_reaction_ev": 0.245, "delta_g_ev": 0.271}
{"reaction": "FC(Br)CCS → FC=CCS + Br", "heat_of_reaction_ev": 0.749, "delta_g_ev": 0.265}
{"reaction": "FC(Br)CCS + C → CCCS + FCBr", "heat_of_reaction_ev": 0.361, "delta_g_ev": 0.250}
{"reaction": "FC(Br)CCS + Cl → FC(Cl)CCS + Br", "heat_of_reaction_ev": 0.031, "delta_g_ev": 0.026}
{"reaction": "FC(Br)CCS + C → CCC(F)Br + CS", "heat_of_reaction_ev": 0.139, "delta_g_ev": 0.040}
{"reaction": "FC(Br)CCS + ClCl → FC(Br)C(Cl)CS + Cl", "heat_of_reaction_ev": -1.206, "delta_g_ev": -1.168}
{"reaction": "FC(Br)CCS + N → NC(F)CCS + Br", "heat_of_reaction_ev": -0.225, "delta_g_ev": -0.199}
{"reaction": "FC(Br)CCS + ClCl → FC(Cl)(Br)CCS + Cl", "heat_of_reaction_ev": -1.153, "delta_g_ev": -1.133}
{"reaction": "FCCCC(S)Br + Cl → FCCCC(S)Cl + Br", "heat_of_reaction_ev": 0.086, "delta_g_ev": 0.082}
{"reaction": "FCCCC(S)Br + N → NC(S)CCCF + Br", "heat_of_reaction_ev": 0.067, "delta_g_ev": 0.071}
{"reaction": "FCCCC(S)Br → FCCC=CS + Br", "heat_of_reaction_ev": 0.650, "delta_g_ev": 0.161}
{"reaction": "FCCCC(S)Br + ClCl → FCC(Cl)CC(S)Br + Cl", "heat_of_reaction_ev": -1.253, "delta_g_ev": -1.224}
{"reaction": "FCCCC(S)Br + ClCl → FCCC(Cl)C(S)Br + Cl", "heat_of_reaction_ev": -1.230, "delta_g_ev": -1.207}
{"reaction": "FCCCC(S)Br + C → CC(S)Br + CCCF", "heat_of_reaction_ev": 0.116, "delta_g_ev": 0.012}
{"reaction": "FCCCC(S)Br + C → CCCC(S)Br + CF", "heat_of_reaction_ev": 0.260, "delta_g_ev": 0.185}
{"reaction": "NCC(Br)CCCl + N → NCC(N)CCCl + Br", "heat_of_reaction_ev": 0.204, "delta_g_ev": 0.223}
{"reaction": "NCC(Br)CCCl + Cl → NCC(Cl)CCCl + Br", "heat_of_reaction_ev": 0.082, "delta_g_ev": 0.070}
{"reaction": "NCC(Br)CCCl + O → NCC(Br)CCO + Cl", "heat_of_reaction_ev": 0.252, "delta_g_ev": 0.291}
{"reaction": "NCC(Br)CCCl → NC=CCCCl + Br", "heat_of_reaction_ev": 0.594, "delta_g_ev": 0.118}
{"reaction": "NCC(Br)CCCl → C=CC(Br)CN + Cl", "heat_of_reaction_ev": 0.681, "delta_g_ev": 0.203}
{"reaction": "NCC(Br)CCCl → NCC=CCCl + Br", "heat_of_reaction_ev": 0.856, "delta_g_ev": 0.354}
{"reaction": "NCC(Br)CCCl + ClCl → NCC(Br)CC(Cl)Cl + Cl", "heat_of_reaction_ev": -1.169, "delta_g_ev": -1.141}
{"reaction": "NCC(Br)CCCl + C → CCC(Br)CN + CCl", "heat_of_reaction_ev": 0.205, "delta_g_ev": 0.134}
{"reaction": "NCCCC(Br)CO → NCCCC(Br)C=O + [H][H]", "heat_of_reaction_ev": 0.906, "delta_g_ev": 0.505}
{"reaction": "NCCCC(Br)CO + C → CCO + NCCCCBr", "heat_of_reaction_ev": 0.289, "delta_g_ev": 0.182}
{"reaction": "NCCCC(Br)CO + Cl → NCCCC(Cl)CO + Br", "heat_of_reaction_ev": 0.097, "delta_g_ev": 0.078}
{"reaction": "NCCCC(Br)CO → NCCC=CCO + Br", "heat_of_reaction_ev": 0.782, "delta_g_ev": 0.338}
{"reaction": "NCCCC(Br)CO + ClCl → NC(Cl)CCC(Br)CO + Cl", "heat_of_reaction_ev": -1.568, "delta_g_ev": -1.527}
{"reaction": "NCCCC(Br)CO + C → CC(Br)CCCN + CO", "heat_of_reaction_ev": 0.289, "delta_g_ev": 0.197}
{"reaction": "NCCCC(Br)CO + N → NCCCC(N)CO + Br", "heat_of_reaction_ev": 0.260, "delta_g_ev": 0.275}
{"reaction": "NCCCC(Br)CO → C=C(Br)CCCN + O", "heat_of_reaction_ev": 0.440, "delta_g_ev": -0.055}